A distorted molecule, computed positions (Å) and forces (eV/Å, ±0.009). Atoms in the order of the SMILES, hydrogens last

## CC(=O)C[C@@H]1COC(=O)[C@@H]1c1ccc(Cl)cc1

Energy above the relaxed shape: 5.78 eV

atom	x (Å)	y (Å)	z (Å)	Fx (eV/Å)	Fy (eV/Å)	Fz (eV/Å)
C1	0.75	-3.02	-1.08	6.62	2.78	-5.14
C2	1.46	-1.67	-0.72	-4.57	-4.65	7.00
O3	2.39	-1.20	-1.16	5.70	3.28	-4.67
C4	1.13	-1.26	0.77	-5.58	0.53	1.14
C5	1.48	0.14	1.25	-0.15	0.46	-1.67
C6	0.99	0.59	2.68	-3.90	1.01	-8.54
O7	0.99	2.01	2.52	-0.04	1.93	2.09
C8	1.00	2.48	1.28	-1.49	3.28	-3.55
O9	0.88	3.66	0.80	0.75	-3.46	3.59
C10	0.99	1.39	0.28	-0.13	-3.25	1.89
C11	-0.37	1.11	-0.30	0.15	-1.87	-3.45
C12	-1.54	1.15	0.39	0.97	2.24	0.47
C13	-2.79	0.95	-0.23	-2.28	1.39	6.73
C14	-2.93	0.56	-1.42	1.19	-4.04	-8.97
Cl15	-4.53	-0.06	-2.16	1.78	1.07	1.03
C16	-1.69	0.25	-2.33	-0.89	3.18	7.95
C17	-0.45	0.54	-1.73	-4.02	0.95	2.70
H18	-0.15	-2.72	-1.37	-4.22	0.18	-0.89
H19	0.94	-3.74	-0.40	-0.10	-1.92	2.22
H20	1.43	-3.28	-2.11	-2.20	0.23	2.56
H21	-0.22	-1.29	0.81	3.74	-0.27	0.10
H22	1.46	-1.97	1.58	-0.23	0.10	-1.28
H23	2.54	0.18	1.17	1.12	0.38	0.30
H24	-0.03	0.18	2.67	-0.01	0.55	0.86
H25	1.55	0.27	3.37	3.77	-1.62	5.04
H26	1.76	1.59	-0.41	0.40	0.06	-1.03
H27	-1.47	1.73	1.32	-0.51	-0.69	0.03
H28	-3.75	1.04	0.40	1.58	0.02	-0.78
H29	-1.92	-0.04	-3.24	-0.40	-1.53	-4.19
H30	0.37	0.33	-2.27	2.97	-0.33	-1.55

Bond to hydrogen, length, relaxed length, force on H away from its neighbour:
C1–H18 0.99 1.09 4.14
C1–H19 1.01 1.09 2.85
C1–H20 1.26 1.08 -3.32
C4–H21 1.35 1.09 -3.73
C4–H22 1.13 1.10 -1.05
C5–H23 1.06 1.09 1.11
C6–H24 1.10 1.09 -0.20
C6–H25 0.94 1.09 6.47
C10–H26 1.05 1.08 0.98
C12–H27 1.10 1.08 -0.37
C13–H28 1.15 1.09 -1.74
C16–H29 0.98 1.08 4.43
C17–H30 1.00 1.08 3.33